Reaction thermochemistry, computed (gas phase, 298.15 K, from a machine-learned potential, ±0.05 eV)

reaction: heat of reaction (eV); ΔG (eV); log10 K
CC(=O)c1nc(OC(F)(F)F)c(C)c(C(F)(F)C#N)n1 + chlorine, ClCl = CC(=O)c1nc(OC(F)(F)F)c(CCl)c(C(F)(F)C#N)n1 + hydrogen chloride, Cl: -1.022; -0.980; 16.6